**Enthalpies of isomers (computed, isolated molecules, 298.15 K)**

**C15H26N3OPS (±0.3 kcal/mol)**

isomer                                   ΔH relative to the lowest isomer listed (kcal/mol)
CP(C)[C@@]12CCCCC[C@]1(NCc1cnsn1)OCCC2   1.0
CP(C)[C@@]12CCCCC[C@@]1(NCc1cnsn1)OCCC2  0.0

**C15H24N2O3 (±0.3 kcal/mol)**

isomer                                                       ΔH relative to the lowest isomer listed (kcal/mol)
C=CC[C@@H]1[C@H](C(=O)[C@@H]2CC[C@@H]2C(C)=O)CN(C)[C@H]1NO   5.1
C=CC[C@@H]1[C@@H](C(=O)[C@@H]2CC[C@@H]2C(C)=O)CN(C)[C@H]1NO  2.1
C=CC[C@@H]1[C@@H](C(=O)[C@@H]2CC[C@H]2C(C)=O)CN(C)[C@H]1NO   2.0
C=CC[C@@H]1[C@@H](C(=O)[C@@H]2CC[C@H]2C(C)=O)CN(C)[C@@H]1NO  0.0

**C11H17F2N3S (±0.3 kcal/mol)**

isomer                                ΔH relative to the lowest isomer listed (kcal/mol)
CC(C)(C)[C@@]1(SCn2nncc2F)CC[C@H]1F   1.3
CC(C)(C)[C@@]1(SCn2nncc2F)CC[C@@H]1F  0.0

**C8H19BFN3O3 (±0.3 kcal/mol)**

isomer                                     ΔH relative to the lowest isomer listed (kcal/mol)
CN(C)[C@@]1(N)CCN[C@@](CO)(B(O)O)[C@H]1F   3.0
CN(C)[C@@]1(N)CCN[C@](CO)(B(O)O)[C@H]1F    1.6
CN(C)[C@@]1(N)CCN[C@](CO)(B(O)O)[C@@H]1F   1.5
CN(C)[C@@]1(N)CCN[C@@](CO)(B(O)O)[C@@H]1F  0.0

**C8H13NO3 (±0.5 kcal/mol)**

isomer                 ΔH relative to the lowest isomer listed (kcal/mol)
COC(=O)CN(C=O)CC1CC1   22.0
C=CCCN(C=O)CCC(=O)O    4.3
CC(=O)CCN(C=O)CC(C)=O  2.0
C=C(C)CN(C=O)CCC(=O)O  0.0

**C8H16ClFN2 (±0.2 kcal/mol)**

isomer                                    ΔH relative to the lowest isomer listed (kcal/mol)
C[C@@]1(Cl)C[C@H](CN)C[C@@H](N)[C@@H]1F   3.2
C[C@@]1(Cl)C[C@@H](CN)C[C@H](N)[C@@H]1F   2.9
C[C@@]1(Cl)C[C@@H](CN)C[C@@H](N)[C@@H]1F  0.3
C[C@@]1(Cl)C[C@@H](CN)C[C@@H](N)[C@H]1F   0.0

**C11H20N2 (±0.6 kcal/mol)**

isomer                                          ΔH relative to the lowest isomer listed (kcal/mol)
CC(C)(C)[C@@](N)(C#N)CC1CCC1                    22.7
NC[C@@]12CC[C@@H]1C[C@H]1CNCC[C@H]12            21.8
C1CC[C@@H]2[C@@H](NC1)N[C@@H]1CCC[C@H]21        10.4
C1CC[C@@H]2N[C@@H]3CCCN[C@@H]3[C@H]2C1          6.4
C1C[C@@H]2[C@H](CC[C@@H]3CCN[C@@H]32)CN1        5.4
C1CC[C@@]23NCC[C@@H]2CNC[C@@H]3C1               4.1
C1CC[C@@H]2NC[C@@H]3NCC[C@@H]3[C@H]2C1          2.1
N[C@@H]1CC[C@@H]2[C@@H](C1)C[C@@H]1CCN[C@@H]12  0.0

**C5H11B (±0.3 kcal/mol)**

isomer     ΔH relative to the lowest isomer listed (kcal/mol)
BCC1CCC1   28.8
C=CCB(C)C  0.0